# Reaction enthalpies from bond strengths (computed, gas phase, 298.15 K, bond dissociation enthalpies in kcal/mol, ±0.5 kcal/mol)

O=CC(O)C(O)CO + [H][H] -> O + O=CCC(O)CO; broken O-C in O=CC(O)C(O)CO 89.5, H-H in [H][H] 104.1; formed O-H in O 118.6, C-H in O=CCC(O)CO 92.9; ΔH 193.6 - 211.5 = -17.9 kcal/mol

CC(C)CC(CN)=NO + CCl -> CC(CC(C)C)=NO + NCCl; broken C-C in CC(C)CC(CN)=NO 88.7, C-Cl in CCl 83.6; formed C-C in CC(CC(C)C)=NO 97.0, C-Cl in NCCl 81.9; ΔH 172.3 - 178.9 = -6.6 kcal/mol